# Electron affinities of radicals, calculated (isolated molecules, 298.15 K, ±0.4 kcal/mol)

radical: anion, electron affinity (kcal/mol)
[C]#CCC(C)=NO: [C-]#CCC(C)=NO, 71.9
C#CCC(C)=N[O]: C#CCC(C)=N[O-], 39.3